**Calculated conformers of CC(C)[C@@H]1N[C@@H](O)C[C@](CN)(NC(=O)c2cc3cc[nH]c3cn2)O1 (gas phase, atoms numbered as in the SMILES, hydrogens last, from a machine-learned potential, ±0.004 eV)**

conformer	shape	relative energy (eV)
1	C1-C2-C4-N5 59°; N5-C6-O7-H35 -46°; C8-C9-C10-N11 60°; C9-C10-N11-H40 -69°; C8-C9-N12-C13 58°	0.000
2	C1-C2-C4-N5 -59°; N5-C6-O7-H35 -48°; C8-C9-C10-N11 176°; C9-C10-N11-H40 174°; C8-C9-N12-C13 63°; C2 on C4 equatorial; O7 on C6 axial; C10 on C9 axial; N12 on C9 equatorial	0.077
3	C1-C2-C4-N5 -66°; N5-C6-O7-H35 33°; C8-C9-C10-N11 -179°; C9-C10-N11-H40 68°; C8-C9-N12-C13 67°	0.082
4	C1-C2-C4-N5 176°; N5-C6-O7-H35 170°; C8-C9-C10-N11 60°; C9-C10-N11-H40 72°; C8-C9-N12-C13 59°	0.121